## Geometry (calculated, gas phase, Å, at the energy minimum)

### CP(C)C(=O)/C=C/[C@@H](O)[SiH3], C6H13O2PSi

Rotational constants (GHz): 1.781, 0.462, 0.394

23
CP(C)C(=O)/C=C/[C@@H](O)[SiH3]
H 1.171 2.252 2.410
C 0.776 -0.458 2.519
C -0.189 1.439 -1.768
H -0.559 2.374 -2.185
H 0.384 1.671 -0.873
H 2.676 1.043 3.860
H 0.833 -2.083 0.277
C -2.235 -0.051 -3.010
O 1.583 -1.618 2.657
H 0.091 -0.353 3.371
H -3.012 -0.808 -2.930
C -0.023 -0.418 1.263
H -2.665 0.840 -3.466
H -1.433 -0.440 -3.635
H 1.013 -2.392 2.617
C 0.118 -1.270 0.239
Si 1.969 1.019 2.568
H -0.766 0.372 1.202
H 2.921 0.893 1.451
O -0.772 -2.154 -1.741
P -1.639 0.383 -1.340
C -0.701 -1.198 -0.989
H 0.463 0.958 -2.497

### O/N=C/c1ccc2nccnc2c1, C9H7N3O

Rotational constants (GHz): 2.815, 0.406, 0.355

20
O/N=C/c1ccc2nccnc2c1
H 1.193 -1.620 1.967
C 1.541 -0.218 0.378
N 2.891 -0.265 0.541
C 0.946 0.599 -0.612
H -0.890 1.248 -1.511
C -2.698 -0.114 -0.091
H 4.669 0.472 -0.162
C -1.247 -0.155 0.077
C 2.996 1.308 -1.261
C 0.714 -1.005 1.218
H -5.260 -1.187 0.935
O -4.797 -0.619 0.315
H 3.619 1.914 -1.908
H -3.123 0.523 -0.863
C 3.592 0.491 -0.271
C -0.643 -0.975 1.072
N 1.699 1.373 -1.441
N -3.459 -0.816 0.657
C -0.461 0.615 -0.746
H -1.282 -1.570 1.707

### O/N=C\c1ccc2nccnc2c1, C9H7N3O

Rotational constants (GHz): 2.595, 0.453, 0.386

20
O/N=C\c1ccc2nccnc2c1
C -1.135 0.571 3.301
C 0.423 0.252 1.158
C 0.276 0.703 3.371
N -1.767 0.282 2.190
C 1.193 0.074 -0.009
C 0.597 -0.225 -1.218
H 2.266 0.183 0.075
H 2.567 -0.322 -2.117
H -1.734 0.709 4.193
N 1.054 0.550 2.329
C -0.820 -0.364 -1.276
N 1.323 -0.571 -3.609
C 1.512 -0.382 -2.356
C -0.982 0.116 1.088
H 0.033 -0.770 -4.920
H -2.658 -0.301 -0.181
C -1.583 -0.198 -0.151
H -1.289 -0.602 -2.214
O -0.023 -0.647 -3.970
H 0.748 0.941 4.316

### CC(C)(O)CC1CC1, C7H14O

Rotational constants (GHz): 3.767, 1.221, 1.199

22
CC(C)(O)CC1CC1
O 0.745 0.991 1.355
C -0.660 0.088 -0.405
H -1.551 -0.524 -0.567
C 0.462 -0.422 -1.273
C -1.526 0.702 1.853
C 0.546 0.031 -2.701
C -0.352 0.112 1.096
H 1.465 0.725 0.777
H 0.882 -1.670 1.162
H -0.193 0.743 -3.037
H 0.139 -1.233 2.700
H 0.863 -0.683 -3.445
C 1.566 0.513 -1.707
H 2.569 0.123 -1.785
C -0.025 -1.279 1.624
H -1.751 1.699 1.477
H -2.409 0.075 1.743
H 1.498 1.544 -1.392
H 0.761 -1.446 -1.099
H -0.908 1.107 -0.712
H -1.281 0.781 2.912
H -0.839 -1.976 1.423

### COC(=O)c1cccc(NC(=O)CC(C)=O)c1, C12H13NO4

Rotational constants (GHz): 0.928, 0.206, 0.170

30
COC(=O)c1cccc(NC(=O)CC(C)=O)c1
O 3.996 1.832 1.418
O -1.304 -2.783 -1.447
C 5.380 1.479 1.499
O 3.651 -0.150 0.427
H -2.780 -4.756 -1.955
C 0.901 0.414 0.202
C 1.343 2.519 1.297
H 5.866 2.319 1.981
C -2.633 -0.197 -0.621
C -0.007 2.827 1.206
H -4.139 -3.703 -2.448
H -4.239 -1.526 -0.954
H -1.959 2.193 0.554
O -3.365 0.681 -0.201
H 5.505 0.573 2.086
C 1.793 1.302 0.789
C -2.515 -2.691 -1.487
C 3.222 0.897 0.846
C -3.248 -1.370 -1.376
H -3.918 -4.103 -0.754
N -1.282 -0.216 -0.510
H -0.837 -1.055 -0.865
C -0.913 1.949 0.619
H 5.787 1.315 0.505
C -3.386 -3.897 -1.685
C -0.453 0.731 0.112
H -0.369 3.767 1.596
H 1.277 -0.525 -0.182
H -3.414 -1.029 -2.404
H 2.041 3.205 1.752

### C#Cc1cc(C=O)nc(C(=O)O)n1, C8H4N2O3

Rotational constants (GHz): 0.921, 0.696, 0.396

17
C#Cc1cc(C=O)nc(C(=O)O)n1
N -0.130 -0.697 1.443
H 0.328 -2.593 -1.579
O 0.048 -3.477 1.259
C -0.101 1.356 0.213
C 0.126 -2.817 0.268
C 0.285 1.829 -3.287
C -0.391 1.322 2.709
H -0.162 2.434 0.215
O -0.476 2.521 2.805
C 0.077 0.621 -0.955
H -0.449 0.643 3.572
C -0.199 0.633 1.394
C 0.041 -1.301 0.272
O 0.295 -3.335 -0.953
H 0.367 2.317 -4.227
C 0.191 1.263 -2.227
N 0.148 -0.719 -0.921